# Isomers (calculated, isolated molecules, 298.15 K)

## C8H8FNO (±0.02 eV)

isomer: enthalpy above the lowest of these (eV)
Nc1ccc(CC(=O)F)cc1: 0.000
N=C(O)Cc1ccc(F)cc1: 0.446
OC/N=C/c1ccc(F)cc1: 1.207
FC/N=C/Oc1ccccc1: 1.324
F/C=C\OCc1ccncc1: 2.135
C/[N+]([O-])=C/c1ccc(F)cc1: 2.534

## C14H20O3 (±0.012 eV)

CC(=O)[C@@]12C[C@H](C(=O)O)CC[C@@H]1C[C@@H]1CC[C@@H]12: 0.000
CC(=O)[C@@]12C[C@@H](C(=O)O)CC[C@H]1C[C@H]1CC[C@H]12: 0.260
CC(=O)[C@@]12C[C@@H](C(=O)O)CC[C@@H]1C[C@@H]1CC[C@H]12: 0.855
CC(=O)[C@@]12C[C@@H](C(=O)O)CC[C@H]1C[C@@H]1CC[C@H]12: 1.045

## C13H17NOSi (±0.03 eV)

C[Si](C)(C)c1cc2c(c3ncoc13)CCC2: 0.000
COc1cc2ccc([Si](C)(C)C)cc2cn1: 0.264
C[Si](C)(C)CC(=O)Cc1ccc(C#N)cc1: 0.268
COc1cc([Si](C)(C)C)nc2ccccc12: 0.413
Cc1ccc(C(=O)[Si](C)(C)C)c(C#N)c1C: 0.582
Cc1ccc(-c2cc([Si](C)(C)C)no2)cc1: 1.293
C[Si](C)(C)c1cc(Cc2ccccc2)no1: 1.461
C[Si](C)(C)c1ccc2ccccc2c1NO: 1.541
C=C/C=C(/C(=O)[Si](C)(C)C)c1ccncc1: 1.740

## C15H20FN4OPS (±0.014 eV)

CP(C)/C(CC(=O)c1ccsn1)=C(/c1nc(F)n[nH]1)C(C)(C)C: 0.000
CP(C)/C(CC(=O)c1ccsn1)=C(\c1nc(F)n[nH]1)C(C)(C)C: 0.118

## C7H12N2O (±0.009 eV)

CN(C)[C@@H](C#N)C[C@@H]1CO1: 0.000
CN(C)[C@@H](C#N)C[C@H]1CO1: 0.003

## C8H10O (±0.018 eV)

CCc1cccc(O)c1: 0.000
OC1=C[C@@H]2C=CC[C@H]1C2: 1.210
C#C/C=C/C(=O)CCC: 2.356
C=CCCC#CC(C)=O: 2.499
C=CCC(=C=O)C1CC1: 2.559

## C14H15N3O2S (±0.013 eV)

O=C(Cc1cccs1)[C@@]12CCCO[C@@H]1Nc1cn[nH]c12: 0.000
O=C(Cc1cccs1)[C@@]12CCCO[C@H]1Nc1cn[nH]c12: 0.307

## C15H23BO6 (±0.014 eV)

C#COB(O)[C@@H]1C[C@@](OC)(C(=O)C(=O)OC)CCC[C@@H]1CC: 0.000
C#COB(O)[C@@H]1C[C@@](OC)(C(=O)C(=O)OC)CCC[C@H]1CC: 0.029
C#COB(O)[C@@H]1C[C@](OC)(C(=O)C(=O)OC)CCC[C@@H]1CC: 0.050
C#COB(O)[C@@H]1C[C@](OC)(C(=O)C(=O)OC)CCC[C@H]1CC: 0.092